Conformers (calculated, isolated molecules, atoms numbered as in the SMILES, hydrogens last, ±0.4 kJ/mol)

**CN(C)[C@H]1[C@H](CN)[C@@]1(C)C#C[C@H]1CCCOC1**

conformer	shape	energy above the lowest (kJ/mol)
1	C1-N2-C4-C5 -154°; C4-C5-C6-N7 -155°; C5-C6-N7-H28 61°; C11 on C12 equatorial	0.0
2	C1-N2-C4-C5 -154°; C4-C5-C6-N7 -155°; C5-C6-N7-H28 179°; C11 on C12 equatorial	0.2
3	C1-N2-C4-C5 -153°; C4-C5-C6-N7 2°; C5-C6-N7-H28 66°; C11 on C12 equatorial	4.5
4	C1-N2-C4-C5 -153°; C4-C5-C6-N7 13°; C5-C6-N7-H28 53°; C11 on C12 equatorial	10.2
5	C1-N2-C4-C5 -153°; C4-C5-C6-N7 -27°; C5-C6-N7-H28 -89°; C11 on C12 equatorial	11.2

**CN(C)[C@H]1[C@@H](CN)[C@]1(C)C#C[C@H]1CCCOC1**

conformer	shape	energy above the lowest (kJ/mol)
1	C1-N2-C4-C5 -155°; C4-C5-C6-N7 150°; C5-C6-N7-H28 59°; C11 on C12 equatorial	0.0
2	C1-N2-C4-C5 -154°; C4-C5-C6-N7 146°; C5-C6-N7-H28 175°; C11 on C12 equatorial	2.2
3	C1-N2-C4-C5 83°; C4-C5-C6-N7 -97°; C5-C6-N7-H28 -63°; C11 on C12 axial	4.9
4	C1-N2-C4-C5 85°; C4-C5-C6-N7 -106°; C5-C6-N7-H28 55°; C11 on C12 axial	8.2

**Nc1ccc(/C=C/[C@H](C=O)C(=O)O)cc1**

conformer	shape	energy above the lowest (kJ/mol)
1	H16-N1-C2-C3 -26°; C4-C5-C6-C7 1°; C6-C7-C8-C9 -99°; C7-C8-C9-O10 -118°; C7-C8-C11-O12 25°	0.0
2	H16-N1-C2-C3 157°; C4-C5-C6-C7 1°; C6-C7-C8-C9 -110°; C7-C8-C9-O10 114°; C7-C8-C11-O12 59°	1.0
3	H16-N1-C2-C3 157°; C4-C5-C6-C7 -168°; C6-C7-C8-C9 -107°; C7-C8-C9-O10 113°; C7-C8-C11-O12 57°	1.0
4	H16-N1-C2-C3 -157°; C4-C5-C6-C7 173°; C6-C7-C8-C9 -109°; C7-C8-C9-O10 -121°; C7-C8-C11-O12 -140°	2.2
5	H16-N1-C2-C3 -25°; C4-C5-C6-C7 170°; C6-C7-C8-C9 -113°; C7-C8-C9-O10 -94°; C7-C8-C11-O12 -88°; hydrogen bond O13-H···O10 1.79 Å	3.7

**Nc1ccc(/C=C\[C@H](C=O)C(=O)O)cc1**

conformer	shape	energy above the lowest (kJ/mol)
1	H16-N1-C2-C3 157°; C4-C5-C6-C7 -41°; C6-C7-C8-C9 -123°; C7-C8-C9-O10 -98°; C7-C8-C11-O12 -84°; hydrogen bond O13-H···O10 1.77 Å	0.0
2	H16-N1-C2-C3 27°; C4-C5-C6-C7 -130°; C6-C7-C8-C9 41°; C7-C8-C9-O10 -160°; C7-C8-C11-O12 -25°; hydrogen bond O13-H···O10 1.74 Å	3.3
3	H16-N1-C2-C3 -27°; C4-C5-C6-C7 140°; C6-C7-C8-C9 -125°; C7-C8-C9-O10 11°; C7-C8-C11-O12 99°	4.9
4	H16-N1-C2-C3 -156°; C4-C5-C6-C7 48°; C6-C7-C8-C9 28°; C7-C8-C9-O10 -144°; C7-C8-C11-O12 40°	7.4

**C=CCCC(=S)c1ccc(C#N)cc1**

conformer	shape	energy above the lowest (kJ/mol)
1	C1-C2-C3-C4 -119°; C2-C3-C4-C5 58°; C3-C4-C5-S6 -116°; C4-C5-C7-C8 -150°	0.0
2	C1-C2-C3-C4 118°; C2-C3-C4-C5 -178°; C3-C4-C5-S6 -90°; C4-C5-C7-C8 -8°	0.7
3	C1-C2-C3-C4 0°; C2-C3-C4-C5 178°; C3-C4-C5-S6 108°; C4-C5-C7-C8 -17°	1.9
4	C1-C2-C3-C4 119°; C2-C3-C4-C5 60°; C3-C4-C5-S6 -116°; C4-C5-C7-C8 -154°	3.3

**OCSCBr**

conformer	shape	energy above the lowest (kJ/mol)
1	H6-O1-C2-S3 -60°; O1-C2-S3-C4 -62°; C2-S3-C4-Br5 -72°	0.0
2	H6-O1-C2-S3 61°; O1-C2-S3-C4 -89°; C2-S3-C4-Br5 67°	2.9
3	H6-O1-C2-S3 -47°; O1-C2-S3-C4 -58°; C2-S3-C4-Br5 90°	8.5
4	H6-O1-C2-S3 56°; O1-C2-S3-C4 65°; C2-S3-C4-Br5 -179°	12.4